Electron affinities of radicals, calculated (gas phase, 298.15 K, machine-learned potential, ±0.6 kcal/mol)

radical	anion	electron affinity (kcal/mol)
[CH2]C(=O)NCOC(=O)c1cccc(NC(C)=O)c1	[CH2-]C(=O)NCOC(=O)c1cccc(NC(C)=O)c1	50.1
CC(=O)[N]COC(=O)c1cccc(NC(C)=O)c1	CC(=O)[N-]COC(=O)c1cccc(NC(C)=O)c1	76.7
CC(=O)[N]c1cccc(C(=O)OCNC(C)=O)c1	CC(=O)[N-]c1cccc(C(=O)OCNC(C)=O)c1	69.2
[CH2]C(=O)Nc1cccc(C(=O)OCNC(C)=O)c1	[CH2-]C(=O)Nc1cccc(C(=O)OCNC(C)=O)c1	49.6
[CH2]C(=O)NCOC(=O)c1cccc(OC(C)=O)c1	[CH2-]C(=O)NCOC(=O)c1cccc(OC(C)=O)c1	49.1
CC(=O)[N]COC(=O)c1cccc(OC(C)=O)c1	CC(=O)[N-]COC(=O)c1cccc(OC(C)=O)c1	73.3
[CH2]C(=O)Oc1cccc(C(=O)OCNC(C)=O)c1	[CH2-]C(=O)Oc1cccc(C(=O)OCNC(C)=O)c1	55.6
[CH2]C(=O)NCOC(=O)c1cccc([N+](=O)[O-])c1	[CH2-]C(=O)NCOC(=O)c1cccc([N+](=O)[O-])c1	48.8
CC(=O)[N]COC(=O)c1cccc([N+](=O)[O-])c1	CC(=O)[N-]COC(=O)c1cccc([N+](=O)[O-])c1	78.2
[CH2]C(=O)Nc1cccc(C(=O)OCBr)c1	[CH2-]C(=O)Nc1cccc(C(=O)OCBr)c1	50.3
CC(=O)[N]c1cccc(C(=O)OCBr)c1	CC(=O)[N-]c1cccc(C(=O)OCBr)c1	70.9
[CH2]C(=O)Nc1cccc(C(=O)OCC#N)c1	[CH2-]C(=O)Nc1cccc(C(=O)OCC#N)c1	51.9
CC(=O)[N]c1cccc(C(=O)OCC#N)c1	CC(=O)[N-]c1cccc(C(=O)OCC#N)c1	72.0
CC(=O)Nc1cccc(C(=O)O[CH]C#N)c1	CC(=O)Nc1cccc(C(=O)O[CH-]C#N)c1	45.3
[CH2]C(=O)Nc1cccc(C(=O)OCC(=O)O)c1	[CH2-]C(=O)Nc1cccc(C(=O)OCC(=O)O)c1	53.2
CC(=O)[N]c1cccc(C(=O)OCC(=O)O)c1	CC(=O)[N-]c1cccc(C(=O)OCC(=O)O)c1	72.1
CC(=O)Nc1cccc(C(=O)O[CH]C(=O)O)c1	CC(=O)Nc1cccc(C(=O)O[CH-]C(=O)O)c1	50.8
CC(=O)Nc1cccc(C(=O)OCC([O])=O)c1	CC(=O)Nc1cccc(C(=O)OCC(=O)[O-])c1	91.9